Isomers, computed (gas phase, 298.15 K):

C12H15ClO (±3 kJ/mol)

isomer,relative enthalpy (kJ/mol)
COC[C@@H]1CC[C@H]1c1ccc(Cl)cc1,101.0
COc1ccc([C@@H]2CC[C@H]2CCl)cc1,85.6
ClC[C@@H]1CC[C@@H](Oc2ccccc2)C1,0.0

C16H22O (±1.1 kJ/mol)

isomer,relative enthalpy (kJ/mol)
O[C@@H](c1ccccc1)[C@@]12CCCC[C@H]1CCC2,21.3
O[C@@H](c1ccccc1)[C@]12CCCC[C@@H]1CCC2,20.3
O[C@@H](c1ccccc1)[C@@]12CCCC[C@@H]1CCC2,1.2
O[C@@H](c1ccccc1)[C@]12CCCC[C@H]1CCC2,0.0